Bond dissociation enthalpy by substituent, computed (isolated molecules, 298.15 K, machine-learned potential, ±0.02 eV)

substituent: molecule | product | bond dissociation enthalpy (eV)
2-hydroxyethyl: CC#CC1=CC(CCO)C1 | CC#CC1=CC(CCO)[CH]1 + [H] | 3.991
phenyl: CC#CC1=CC(c2ccccc2)C1 | CC#CC1=CC(c2ccccc2)[CH]1 + [H] | 4.000
H: CC#CC1=CCC1 | CC#CC1=CC[CH]1 + [H] | 4.001
acetamido: CC#CC1=CC(NC(C)=O)C1 | CC#CC1=CC(NC(C)=O)[CH]1 + [H] | 4.005
difluoromethyl: CC#CC1=CC(C(F)F)C1 | CC#CC1=CC(C(F)F)[CH]1 + [H] | 4.016
hydroxymethyl: CC#CC1=CC(CO)C1 | CC#CC1=CC(CO)[CH]1 + [H] | 4.025

isopropenyl: C=C(C)C(O)(C#N)CN | C=C(C)[C](O)CN + [C]#N | 4.329
methylsulfonyl: CS(=O)(=O)C(O)(C#N)CN | CS(=O)(=O)[C](O)CN + [C]#N | 4.764
trifluoromethoxy: N#CC(O)(CN)OC(F)(F)F | [C]#N + NC[C](O)OC(F)(F)F | 4.808
methyl: CC(O)(C#N)CN | C[C](O)CN + [C]#N | 4.909
H: N#CC(O)CN | [C]#N + NC[CH]O | 4.915
2-hydroxyethyl: N#CC(O)(CN)CCO | [C]#N + NC[C](O)CCO | 4.973
fluoro: N#CC(O)(F)CN | [C]#N + NC[C](O)F | 4.983